## Calculated vibrations of C=Cc1cc(OC)nc2c1[C@H](CC)[C@H](Cl)N[C@@H]2[P@](C)CBr, C15H21BrClN2OP (isolated molecules, harmonic)

Frequencies (harmonic, cm-1): 21, 30, 52, 55, 66, 87, 89, 98, 127, 140, 150, 163, 168, 181, 186, 203, 211, 218, 239, 250, 264, 290, 292, 313, 331, 332, 366, 432, 445, 496, 521, 545, 558, 576, 593, 647, 664, 691, 697, 726, 728, 744, 757, 768, 788, 819, 834, 884, 889, 908, 914, 918, 949, 952, 966, 1010, 1024, 1054, 1060, 1081, 1100, 1107, 1122, 1148, 1183, 1191, 1192, 1194, 1199, 1220, 1230, 1257, 1275, 1288, 1306, 1319, 1323, 1334, 1359, 1377, 1389, 1403, 1416, 1426, 1433, 1447, 1461, 1473, 1473, 1486, 1495, 1495, 1506, 1511, 1511, 1515, 1600, 1649, 1678, 3014, 3019, 3030, 3036, 3050, 3052, 3067, 3090, 3097, 3112, 3115, 3121, 3128, 3152, 3153, 3167, 3174, 3198, 3215, 3246, 3531
Zero-point energy: 893.7 kJ/mol
Entropy at 298.15 K (vibrations below 60 cm^-1 counted as 60): 669.6 J/(mol K)
Rotational constants (GHz): 0.269, 0.158, 0.113